Bond dissociation enthalpy by substituent (calculated, gas phase, 298.15 K, ±0.03 eV)

substituent,molecule,product,bond dissociation enthalpy (eV)
tert-butyl,CC(CCc1ccccc1)CC(C)(C)C,[CH2]C(CCc1ccccc1)CC(C)(C)C + [H],4.377
carbamoyl,CC(CCc1ccccc1)CC(N)=O,[CH2]C(CCc1ccccc1)CC(N)=O + [H],4.379
methyl,CCC(C)CCc1ccccc1,[CH2]C(CC)CCc1ccccc1 + [H],4.381
ethyl,CCCC(C)CCc1ccccc1,[CH2]C(CCC)CCc1ccccc1 + [H],4.381
acetyl,CC(=O)CC(C)CCc1ccccc1,[CH2]C(CCc1ccccc1)CC(C)=O + [H],4.383
hydroxy,CC(CO)CCc1ccccc1,[CH2]C(CO)CCc1ccccc1 + [H],4.387
benzyl,CC(CCc1ccccc1)CCc1ccccc1,[CH2]C(CCc1ccccc1)CCc1ccccc1 + [H],4.387
methylthio,CSCC(C)CCc1ccccc1,[CH2]C(CCc1ccccc1)CSC + [H],4.390
aminomethyl,CC(CCN)CCc1ccccc1,[CH2]C(CCN)CCc1ccccc1 + [H],4.391
isopropyl,CC(C)CC(C)CCc1ccccc1,[CH2]C(CCc1ccccc1)CC(C)C + [H],4.391
acetamido,CC(=O)NCC(C)CCc1ccccc1,[CH2]C(CCc1ccccc1)CNC(C)=O + [H],4.393
acetoxy,CC(=O)OCC(C)CCc1ccccc1,[CH2]C(CCc1ccccc1)COC(C)=O + [H],4.393
hydroxymethyl,CC(CCO)CCc1ccccc1,[CH2]C(CCO)CCc1ccccc1 + [H],4.396
mercapto,CC(CS)CCc1ccccc1,[CH2]C(CS)CCc1ccccc1 + [H],4.397
dimethylamino,CC(CCc1ccccc1)CN(C)C,[CH2]C(CCc1ccccc1)CN(C)C + [H],4.398
formyl,CC(CC=O)CCc1ccccc1,[CH2]C(CC=O)CCc1ccccc1 + [H],4.398
amino,CC(CN)CCc1ccccc1,[CH2]C(CN)CCc1ccccc1 + [H],4.398
trifluoromethyl,CC(CCc1ccccc1)CC(F)(F)F,[CH2]C(CCc1ccccc1)CC(F)(F)F + [H],4.401
H,CC(C)CCc1ccccc1,[CH2]C(C)CCc1ccccc1 + [H],4.402
cyclopropyl,CC(CCc1ccccc1)CC1CC1,[CH2]C(CCc1ccccc1)CC1CC1 + [H],4.405
fluoro,CC(CF)CCc1ccccc1,[CH2]C(CF)CCc1ccccc1 + [H],4.409
vinyl,C=CCC(C)CCc1ccccc1,[CH2]C(CC=C)CCc1ccccc1 + [H],4.410
nitro,CC(CCc1ccccc1)C[N+](=O)[O-],[CH2]C(CCc1ccccc1)C[N+](=O)[O-] + [H],4.412
phenyl,CC(CCc1ccccc1)Cc1ccccc1,[CH2]C(CCc1ccccc1)Cc1ccccc1 + [H],4.413
carboxy,CC(CCc1ccccc1)CC(=O)O,[CH2]C(CCc1ccccc1)CC(=O)O + [H],4.416
methoxy,COCC(C)CCc1ccccc1,[CH2]C(CCc1ccccc1)COC + [H],4.420
chloro,CC(CCl)CCc1ccccc1,[CH2]C(CCl)CCc1ccccc1 + [H],4.420
methylsulfonyl,CC(CCc1ccccc1)CS(C)(=O)=O,[CH2]C(CCc1ccccc1)CS(C)(=O)=O + [H],4.421
bromo,CC(CBr)CCc1ccccc1,[CH2]C(CBr)CCc1ccccc1 + [H],4.421
ethynyl,C#CCC(C)CCc1ccccc1,C#CCC([CH2])CCc1ccccc1 + [H],4.423
methoxycarbonyl,COC(=O)CC(C)CCc1ccccc1,[CH2]C(CCc1ccccc1)CC(=O)OC + [H],4.425
cyano,CC(CC#N)CCc1ccccc1,[CH2]C(CC#N)CCc1ccccc1 + [H],4.435